Computed reaction energies (gas phase, 298.15 K, machine-learned potential, ±0.6 kcal/mol):

{"reaction": "CC(O)=CCN + C=CC=C (1,3-butadiene) ⇌ CC1(O)CC=CCC1CN", "type": "Diels-Alder reaction with 1,3-butadiene", "reaction_enthalpy_kcal_per_mol": -34.8}
{"reaction": "CC(O)=CP(C)C + Br (hydrogen bromide) ⇌ CC(O)C(Br)P(C)C", "type": "addition of hydrogen bromide to the C=C bond", "reaction_enthalpy_kcal_per_mol": -8.2}
{"reaction": "CC(O)=CS + C=CC=C (1,3-butadiene) ⇌ CC1(O)CC=CCC1S", "type": "Diels-Alder reaction with 1,3-butadiene", "reaction_enthalpy_kcal_per_mol": -35.6}
{"reaction": "CC=C(C)Br + BrBr (bromine) ⇌ CC(Br)C(C)(Br)Br", "type": "addition of bromine to the C=C bond", "reaction_enthalpy_kcal_per_mol": -24.1}
{"reaction": "CC=C(C)[N+](=O)[O-] + Cl (hydrogen chloride) ⇌ CCC(C)(Cl)[N+](=O)[O-]", "type": "addition of hydrogen chloride to the C=C bond", "reaction_enthalpy_kcal_per_mol": -11.1}
{"reaction": "CCC(C)=CCCO + BrBr (bromine) ⇌ CCC(C)(Br)C(Br)CCO", "type": "addition of bromine to the C=C bond", "reaction_enthalpy_kcal_per_mol": -29.3}
{"reaction": "CCC=C(C)C(C)C + O (water) ⇌ CCC(O)C(C)C(C)C", "type": "addition of water to the C=C bond", "reaction_enthalpy_kcal_per_mol": -8.1}
{"reaction": "CCC=C(C)NC(C)=O + Br (hydrogen bromide) ⇌ CCCC(C)(Br)NC(C)=O", "type": "addition of hydrogen bromide to the C=C bond", "reaction_enthalpy_kcal_per_mol": -16.1}
{"reaction": "COC(=O)C(C)=CF + O (water) ⇌ COC(=O)C(C)C(O)F", "type": "addition of water to the C=C bond", "reaction_enthalpy_kcal_per_mol": -18.4}
{"reaction": "COC(C)=CSC + O (water) ⇌ COC(C)(O)CSC", "type": "addition of water to the C=C bond", "reaction_enthalpy_kcal_per_mol": -16.1}
{"reaction": "COC=C(C)B(O)O + [H][H] (hydrogen) ⇌ COCC(C)B(O)O", "type": "hydrogenation of the C=C bond", "reaction_enthalpy_kcal_per_mol": -22.3}
{"reaction": "COC=C(C)CC(C)=O + O (water) ⇌ COC=C(C)CC(C)(O)O", "type": "hydration of the carbonyl group", "reaction_enthalpy_kcal_per_mol": -6.0}